Proton affinities of CCc1cc(N(C)C)c(C(F)(F)F)o1 (computed, isolated molecules, 298.15 K, ±2 kJ/mol)

{"ion_formed": "CCc1cc([NH+](C)C)c(C(F)(F)F)o1", "atom": "N", "proton_affinity_kj_per_mol": 928.9}